Calculated forces (eV/Å, ±0.009) and positions (Å), a distorted molecule. Atoms in the order of the SMILES, hydrogens last

CO[C@@H]1C=C[C@@H](CCO)C=C1

Energy above the relaxed shape: 0.276 eV

atom Fx Fy Fz x y z
C1 -0.022 0.003 -0.021 2.255 -0.446 -2.417
O2 -0.025 -0.027 0.028 2.783 -0.153 -1.137
C3 -0.248 0.024 -0.055 1.790 0.004 -0.122
C4 -1.989 -1.040 0.084 1.012 -1.260 0.087
C5 3.839 5.441 -0.874 -0.357 -1.407 0.031
C6 -0.154 -1.037 0.205 -1.210 -0.159 -0.252
C7 -0.035 0.089 -0.046 -2.278 -0.008 0.849
C8 -0.006 0.011 0.022 -1.724 0.269 2.238
O9 0.031 -0.009 -0.029 -1.218 1.586 2.388
C10 0.215 -0.303 0.081 -0.431 1.103 -0.473
C11 -0.006 0.043 -0.015 0.901 1.178 -0.407
H12 0.006 -0.007 0.009 1.601 0.352 -2.776
H13 0.011 0.002 0.005 3.106 -0.537 -3.085
H14 0.004 0.008 0.007 1.695 -1.383 -2.417
H15 -0.006 -0.027 0.017 2.386 0.212 0.769
H16 0.171 0.019 0.006 1.598 -2.149 0.287
H17 -1.635 -3.242 0.551 -0.810 -2.284 0.180
H18 -0.044 0.062 -0.022 -1.762 -0.365 -1.176
H19 -0.027 0.010 0.025 -2.965 0.796 0.581
H20 -0.008 0.015 0.004 -2.858 -0.934 0.886
H21 -0.005 -0.002 -0.001 -2.524 0.179 2.970
H22 0.003 0.003 -0.006 -0.958 -0.470 2.492
H23 -0.027 -0.001 0.024 -0.471 1.682 1.792
H24 -0.040 -0.027 0.005 -1.006 1.996 -0.690
H25 -0.005 -0.004 -0.001 1.405 2.121 -0.588